# Electron affinities of radicals (calculated, gas phase, 298.15 K, ±1.8 kJ/mol)

| radical | anion | electron affinity (kJ/mol) |
| --- | --- | --- |
| C=C(C)C(C)([NH])O | C=C(C)C(C)([NH-])O | 154.4 |
| [O]Cc1ccc(Cc2ccccc2)cc1 | [O-]Cc1ccc(Cc2ccccc2)cc1 | 210.2 |
| C=C(C)C(C)(N)[O] | C=C(C)C(C)(N)[O-] | 214.4 |